Tautomers (calculated, isolated molecules, 298.15 K, from a machine-learned potential, ±0.5 kcal/mol)

| tautomer A | tautomer B | ΔH (A to B) (kcal/mol) | ΔG (A to B) (kcal/mol) |
| --- | --- | --- | --- |
| CN(C)N1CC(C#N)C=C1O | CN(C)N1CC(C#N)CC1=O | -21.5 | -22.0 |